Geometry (computed, isolated molecules, Å, at the energy minimum):

40
C14H20N4O2
H -3.474 4.314 -1.131
H -0.285 0.656 1.964
H 0.774 0.096 -1.875
C -0.760 2.826 0.226
C 1.692 -0.458 -1.686
H 1.558 2.553 1.353
H -0.014 -3.735 1.293
C 0.754 0.515 1.671
N -1.527 -4.439 0.090
H 2.465 0.021 -2.292
C -1.679 3.200 -0.755
H -2.423 -5.915 0.789
H -0.991 -2.566 -1.396
N -1.993 4.067 1.873
C 1.570 -1.915 -2.136
C -0.346 -1.172 0.129
H 0.924 -1.964 -3.024
C 0.959 -0.734 0.791
C 1.270 1.653 0.809
C -2.743 4.005 -0.397
C -0.584 -3.632 0.372
H -0.687 -0.402 -0.561
N 1.108 -2.789 -1.063
H -1.536 2.854 -1.769
O 0.270 2.042 -0.178
H 1.328 -1.559 1.400
O -1.689 -5.388 1.111
N 2.381 1.071 0.153
H -3.681 5.050 1.240
H 1.362 0.463 2.573
H -0.293 3.016 2.332
C -0.249 -2.534 -0.587
H 2.963 -0.932 -0.038
H 2.732 1.632 -0.610
H 1.161 -3.748 -1.378
H -1.121 -1.249 0.895
C -2.860 4.418 0.928
C -0.965 3.284 1.529
C 2.076 -0.322 -0.215
H 2.553 -2.285 -2.429

Structure: O/N=C/[C@H]1C[C@@H]2C[C@H](Oc3cccnc3)N[C@@H]2CCN1